## Conformers, calculated (gas phase, atoms numbered as in the SMILES, hydrogens last, ±0.1 kcal/mol)

### CC(=O)[C@H](/C(=N/[C@@H]1CC[C@H](F)CCN1)C1CCCC1)c1cc[nH]n1

conformer: shape | relative energy (kcal/mol)
1: C1-C2-C4-C5 95°; C2-C4-C5-N6 -55°; C5-N6-C7-C8 -85°; C4-C5-C15-C16 -60°; C2-C4-C20-C21 80° | 0.00
2: C1-C2-C4-C5 87°; C2-C4-C5-N6 -18°; C5-N6-C7-C8 -111°; C4-C5-C15-C16 -94°; C2-C4-C20-C21 -78° | 1.80
3: C1-C2-C4-C5 -75°; C2-C4-C5-N6 -16°; C5-N6-C7-C8 -96°; C4-C5-C15-C16 90°; C2-C4-C20-C21 55° | 3.84
4: C1-C2-C4-C5 162°; C2-C4-C5-N6 -70°; C5-N6-C7-C8 72°; C4-C5-C15-C16 58°; C2-C4-C20-C21 72° | 4.56
5: C1-C2-C4-C5 -175°; C2-C4-C5-N6 -115°; C5-N6-C7-C8 -119°; C4-C5-C15-C16 -117°; C2-C4-C20-C21 -154° | 5.49

### CC(=O)[C@H](/C(=N\[C@H]1CC[C@H](F)CCN1)C1CCCC1)c1cc[nH]n1

1: C1-C2-C4-C5 -57°; C2-C4-C5-N6 -67°; C5-N6-C7-C8 122°; C4-C5-C15-C16 66°; C2-C4-C20-C21 -37° | 0.00
2: C1-C2-C4-C5 -172°; C2-C4-C5-N6 -76°; C5-N6-C7-C8 134°; C4-C5-C15-C16 73°; C2-C4-C20-C21 -167° | 1.40
3: C1-C2-C4-C5 -31°; C2-C4-C5-N6 -67°; C5-N6-C7-C8 135°; C4-C5-C15-C16 -59°; C2-C4-C20-C21 3° | 1.68
4: C1-C2-C4-C5 166°; C2-C4-C5-N6 119°; C5-N6-C7-C8 -100°; C4-C5-C15-C16 -112°; C2-C4-C20-C21 -140° | 2.46
5: C1-C2-C4-C5 -173°; C2-C4-C5-N6 -73°; C5-N6-C7-C8 126°; C4-C5-C15-C16 -67°; C2-C4-C20-C21 -166° | 4.11